Computed reaction enthalpies from bond strengths (isolated molecules, 298.15 K, bond dissociation enthalpies in kcal/mol, ±0.6 kcal/mol):

O=[N+]([O-])c1ccc(C2NC2OC(F)(F)F)cc1 + C -> COC(F)(F)F + O=[N+]([O-])c1ccc(C2CN2)cc1
Broken: O-C in O=[N+]([O-])c1ccc(C2NC2OC(F)(F)F)cc1 104.8, C-H in C 104.7
Formed: O-C in COC(F)(F)F 97.3, C-H in O=[N+]([O-])c1ccc(C2CN2)cc1 105.4
ΔH = 209.5 - 202.7 = 6.8 kcal/mol

COC(=O)NCCc1ccccc1 + Cl -> COC(=O)NCCc1ccccc1Cl + [H][H]
Broken: C-H in COC(=O)NCCc1ccccc1 112.4, Cl-H in Cl 103.0
Formed: C-Cl in COC(=O)NCCc1ccccc1Cl 96.9, H-H in [H][H] 104.1
ΔH = 215.4 - 201.0 = 14.4 kcal/mol